Vibrations, computed (isolated molecules, harmonic):

OC#Cc1c(Cl)nc(Cl)n1C(F)F, C6H2Cl2F2N2O

Harmonic vibrations (cm^-1): 41, 49, 62, 92, 139, 156, 173, 194, 230, 272, 320, 337, 398, 418, 435, 499, 517, 573, 619, 642, 677, 697, 902, 1008, 1087, 1139, 1166, 1254, 1267, 1331, 1381, 1390, 1416, 1463, 1494, 1612, 2360, 3160, 3799
Zero-point energy: 208.0 kJ/mol
Entropy at 298.15 K (vibrations below 60 cm^-1 counted as 60): 476.7 J/(mol K)
Rotational constants (GHz): 0.695, 0.514, 0.312

C=C[C@H](OC)O/C=C/C(=O)O, C7H10O4

Harmonic vibrations (cm^-1): 37, 53, 93, 103, 117, 136, 176, 242, 259, 276, 335, 367, 432, 509, 566, 573, 601, 625, 750, 758, 870, 920, 956, 968, 983, 1000, 1014, 1024, 1125, 1134, 1188, 1198, 1221, 1238, 1275, 1313, 1353, 1379, 1398, 1414, 1458, 1483, 1501, 1518, 1691, 1702, 1794, 3024, 3028, 3099, 3160, 3162, 3187, 3213, 3229, 3254, 3788
Zero-point energy: 438.3 kJ/mol
Entropy at 298.15 K (vibrations below 60 cm^-1 counted as 60): 455.0 J/(mol K)
Rotational constants (GHz): 1.740, 0.582, 0.505

Fc1ccc(Cl)nc1, C5H3ClFN

Harmonic vibrations (cm^-1): 121, 273, 349, 389, 425, 431, 513, 633, 655, 741, 846, 848, 932, 976, 1036, 1127, 1149, 1259, 1276, 1294, 1404, 1498, 1626, 1637, 3203, 3217, 3232
Zero-point energy: 186.0 kJ/mol
Entropy at 298.15 K (vibrations below 60 cm^-1 counted as 60): 335.7 J/(mol K)
Rotational constants (GHz): 5.880, 0.992, 0.849

CC(=O)OB(O)N(C)S(=O)(=O)c1ccsc1, C7H10BNO5S2

Harmonic vibrations (cm^-1): 19, 34, 50, 69, 76, 95, 115, 124, 140, 162, 199, 234, 288, 308, 327, 352, 363, 396, 409, 466, 526, 537, 589, 594, 618, 644, 660, 669, 709, 744, 776, 816, 836, 878, 885, 907, 920, 966, 1033, 1076, 1084, 1094, 1124, 1140, 1165, 1199, 1229, 1239, 1295, 1376, 1400, 1412, 1421, 1436, 1450, 1476, 1485, 1486, 1508, 1526, 1545, 1782, 3050, 3063, 3138, 3142, 3186, 3186, 3237, 3257, 3259, 3674
Zero-point energy: 488.5 kJ/mol
Entropy at 298.15 K (vibrations below 60 cm^-1 counted as 60): 550.7 J/(mol K)
Rotational constants (GHz): 0.639, 0.311, 0.259